Reaction enthalpies from bond strengths (computed, isolated molecules, 298.15 K, bond dissociation enthalpies in kcal/mol, machine-learned potential, ±0.5 kcal/mol)

CCC1COC1=O + Cl (hydrogen chloride) → CC(Cl)C1COC1=O + [H][H] (hydrogen); broken C-H in CCC1COC1=O 98.2, Cl-H in Cl (hydrogen chloride) 103.0; formed C-Cl in CC(Cl)C1COC1=O 84.1, H-H in [H][H] (hydrogen) 104.1; ΔH 201.2 - 188.2 = 13.0 kcal/mol